# Calculated geometry of N[C@H](CCl)c1ccncc1, C7H9ClN2 (isolated molecules, Å, at the energy minimum)

19
N[C@H](CCl)c1ccncc1
N -0.3814 0.1187 2.2045
C 0.5022 0.4259 1.0904
C 0.4280 1.9157 0.7950
Cl 1.0501 2.8754 2.1702
C 0.0737 -0.3133 -0.1552
C 1.0120 -0.6968 -1.1081
C 0.5808 -1.3337 -2.2651
N -0.6995 -1.6068 -2.5277
C -1.5923 -1.2344 -1.6069
C -1.2635 -0.5923 -0.4184
H -0.2927 -0.8555 2.4625
H -0.1123 0.6701 3.0095
H 1.5531 0.1802 1.2859
H -0.6033 2.2175 0.6339
H 1.0346 2.1714 -0.0681
H 2.0669 -0.5122 -0.9520
H 1.2966 -1.6438 -3.0155
H -2.6261 -1.4634 -1.8311
H -2.0269 -0.3225 0.2964

Rotational constants (GHz): 3.010, 0.552, 0.514